Computed conformers (gas phase, atoms numbered as in the SMILES, hydrogens last, ±0.4 kJ/mol):

**O=CCO/C=C/CCO**

conformer,shape,relative energy (kJ/mol)
1,O1-C2-C3-O4 -180°; C2-C3-O4-C5 -180°; C3-O4-C5-C6 1°; C5-C6-C7-C8 110°; C6-C7-C8-O9 -64°,0.0
2,O1-C2-C3-O4 169°; C2-C3-O4-C5 -72°; C3-O4-C5-C6 -1°; C5-C6-C7-C8 119°; C6-C7-C8-O9 62°,4.0
3,O1-C2-C3-O4 166°; C2-C3-O4-C5 -69°; C3-O4-C5-C6 -3°; C5-C6-C7-C8 -113°; C6-C7-C8-O9 66°,4.7
4,O1-C2-C3-O4 -164°; C2-C3-O4-C5 72°; C3-O4-C5-C6 -1°; C5-C6-C7-C8 -116°; C6-C7-C8-O9 -176°,4.7
5,O1-C2-C3-O4 -163°; C2-C3-O4-C5 70°; C3-O4-C5-C6 2°; C5-C6-C7-C8 115°; C6-C7-C8-O9 178°,5.2

**C[Si](C)(C)[C@H](O)/C=C/C(=O)CN**

conformer,shape,relative energy (kJ/mol)
1,C1-Si2-C5-O6 -61°; Si2-C5-O6-H23 -180°; Si2-C5-C7-C8 106°; C7-C8-C9-O10 -1°; C8-C9-C11-N12 180°,0.0
2,C1-Si2-C5-O6 -179°; Si2-C5-O6-H23 -179°; Si2-C5-C7-C8 106°; C7-C8-C9-O10 -1°; C8-C9-C11-N12 -170°; hydrogen bond N12-H···O10 2.17 Å,2.5
3,C1-Si2-C5-O6 -175°; Si2-C5-O6-H23 56°; Si2-C5-C7-C8 112°; C7-C8-C9-O10 5°; C8-C9-C11-N12 179°,4.7
4,C1-Si2-C5-O6 -174°; Si2-C5-O6-H23 178°; Si2-C5-C7-C8 -101°; C7-C8-C9-O10 -180°; C8-C9-C11-N12 177°,6.3

**NN[C@H]1CC[C@H](CO[C@H]2CCCS[C@@H]2O)S[C@H]1N**

conformer,shape,relative energy (kJ/mol)
1,H19-N1-N2-C3 -91°; N1-N2-C3-C4 60°; C5-C6-C7-O8 -71°; C6-C7-O8-C9 -172°; C7-O8-C9-C10 163°,0.0
2,H19-N1-N2-C3 -93°; N1-N2-C3-C4 57°; C5-C6-C7-O8 64°; C6-C7-O8-C9 82°; C7-O8-C9-C10 102°,1.7
3,H19-N1-N2-C3 -88°; N1-N2-C3-C4 65°; C5-C6-C7-O8 66°; C6-C7-O8-C9 76°; C7-O8-C9-C10 109°,2.3
4,H19-N1-N2-C3 -90°; N1-N2-C3-C4 59°; C5-C6-C7-O8 -62°; C6-C7-O8-C9 -168°; C7-O8-C9-C10 69°,4.3
5,H19-N1-N2-C3 -32°; N1-N2-C3-C4 73°; C5-C6-C7-O8 63°; C6-C7-O8-C9 171°; C7-O8-C9-C10 68°,15.1